Bond dissociation enthalpy by substituent (computed, gas phase, 298.15 K, from a machine-learned potential, ±1.8 kJ/mol)

substituent: molecule, product, bond dissociation enthalpy (kJ/mol)
methylthio: CSCC(O)CN, [CH2]C(O)CSC + [NH2], 364.7
amino: NCC(O)CN, [NH2] + [CH2]C(O)CN, 365.5
fluoro: NCC(O)CF, [NH2] + [CH2]C(O)CF, 366.7
bromo: NCC(O)CBr, [NH2] + [CH2]C(O)CBr, 367.6
chloro: NCC(O)CCl, [NH2] + [CH2]C(O)CCl, 367.7
methoxycarbonyl: COC(=O)CC(O)CN, [CH2]C(O)CC(=O)OC + [NH2], 368.0
vinyl: C=CCC(O)CN, [CH2]C(O)CC=C + [NH2], 368.0
formyl: NCC(O)CC=O, [NH2] + [CH2]C(O)CC=O, 368.4
4-methylphenyl: Cc1ccc(CC(O)CN)cc1, [CH2]C(O)Cc1ccc(C)cc1 + [NH2], 368.7
propargyl: C#CCCC(O)CN, C#CCCC([CH2])O + [NH2], 370.4
4-(trifluoromethyl)phenyl: NCC(O)Cc1ccc(C(F)(F)F)cc1, [NH2] + [CH2]C(O)Cc1ccc(C(F)(F)F)cc1, 371.2
ethyl: CCCC(O)CN, [CH2]C(O)CCC + [NH2], 371.9
benzyl: NCC(O)CCc1ccccc1, [NH2] + [CH2]C(O)CCc1ccccc1, 372.0
H: CC(O)CN, [CH2]C(C)O + [NH2], 372.2
methylsulfonyl: CS(=O)(=O)CC(O)CN, [CH2]C(O)CS(C)(=O)=O + [NH2], 372.6
4-nitrophenyl: NCC(O)Cc1ccc([N+](=O)[O-])cc1, [NH2] + [CH2]C(O)Cc1ccc([N+](=O)[O-])cc1, 373.0
tert-butyl: CC(C)(C)CC(O)CN, [CH2]C(O)CC(C)(C)C + [NH2], 373.1
cyano: N#CCC(O)CN, [CH2]C(O)CC#N + [NH2], 374.1